Computed conformers (gas phase, atoms numbered as in the SMILES, hydrogens last, ±0.004 eV)

CC(=O)c1cccc(C(C)C)c1

conformer,shape,ΔE (eV)
1,C1-C2-C4-C5 0°; C7-C8-C9-C10 118°,0.000
2,C1-C2-C4-C5 0°; C7-C8-C9-C10 -62°,0.003
3,C1-C2-C4-C5 -180°; C7-C8-C9-C10 118°,0.008
4,C1-C2-C4-C5 -179°; C7-C8-C9-C10 -62°,0.010

O=C(OCS)C(O)O

conformer,shape,ΔE (eV)
1,O1-C2-O3-C4 1°; C2-O3-C4-S5 -78°; O3-C4-S5-H11 79°; O1-C2-C6-O7 22°; C2-C6-O7-H13 -34°,0.000
2,O1-C2-O3-C4 -2°; C2-O3-C4-S5 -76°; O3-C4-S5-H11 81°; O1-C2-C6-O7 -27°; C2-C6-O7-H13 22°; hydrogen bond O7-H···O1 2.12 Å,0.032
3,O1-C2-O3-C4 -2°; C2-O3-C4-S5 -178°; O3-C4-S5-H11 -76°; O1-C2-C6-O7 98°; C2-C6-O7-H13 -178°,0.097
4,O1-C2-O3-C4 2°; C2-O3-C4-S5 -175°; O3-C4-S5-H11 -73°; O1-C2-C6-O7 28°; C2-C6-O7-H13 -22°; hydrogen bond O7-H···O1 2.13 Å,0.117
5,O1-C2-O3-C4 -2°; C2-O3-C4-S5 -140°; O3-C4-S5-H11 -72°; O1-C2-C6-O7 95°; C2-C6-O7-H13 -69°; hydrogen bond O8-H···O1 2.13 Å,0.136

14
O=C(OCS)C(O)O conformer 1, 0.000 eV
O -0.5651 0.9340 0.8100
C -0.2037 0.1420 -0.0232
O 0.8099 -0.7080 0.1129
C 1.4748 -0.6574 1.3839
S 2.6074 0.7233 1.5580
C -0.9030 -0.0050 -1.3697
O -1.5987 1.1513 -1.6713
O -1.7360 -1.1251 -1.2066
H 0.7331 -0.6418 2.1754
H 2.0668 -1.5642 1.4271
H 1.6653 1.6335 1.8245
H -0.1774 -0.1649 -2.1668
H -1.9315 1.5058 -0.8374
H -2.2418 -1.2235 -2.0170

14
O=C(OCS)C(O)O conformer 2, 0.032 eV
O 0.8740 0.8788 -0.4532
C -0.0721 0.3758 0.1072
O -0.0042 -0.6517 0.9449
C 1.3095 -1.2043 1.1272
S 1.8656 -2.2219 -0.2409
C -1.5052 0.8461 -0.1321
O -1.4789 2.1747 -0.5224
O -2.0984 0.0014 -1.0814
H 2.0144 -0.4009 1.3127
H 1.2215 -1.8498 1.9931
H 2.2478 -1.2021 -1.0162
H -2.1027 0.7422 0.7687
H -0.5984 2.3472 -0.8791
H -1.6730 0.1645 -1.9286

14
O=C(OCS)C(O)O conformer 3, 0.097 eV
O -0.1921 -0.5193 1.5541
C -0.3041 -0.1027 0.4297
O 0.6590 -0.1008 -0.4895
C 1.9222 -0.6118 -0.0227
S 3.1407 -0.4914 -1.3199
C -1.5969 0.5155 -0.0915
O -1.3892 1.8998 0.0260
O -2.6711 0.0606 0.6520
H 2.2686 -0.0040 0.8093
H 1.7916 -1.6352 0.3142
H 2.7013 -1.5336 -2.0324
H -1.7742 0.2290 -1.1278
H -2.1957 2.3350 -0.2617
H -2.3602 -0.0412 1.5602

14
O=C(OCS)C(O)O conformer 4, 0.117 eV
O -1.4708 -0.0710 0.6174
C -0.3845 0.3023 0.2425
O 0.7089 -0.4508 0.1970
C 0.5061 -1.8223 0.5908
S 2.0704 -2.6771 0.6303
C -0.1454 1.7142 -0.2882
O -1.0651 2.5702 0.2935
O -0.2357 1.6808 -1.6895
H -0.1911 -2.2876 -0.0989
H 0.0901 -1.8527 1.5945
H 2.2273 -2.7527 -0.6952
H 0.8627 2.0491 -0.0630
H -1.8091 2.0277 0.5854
H -1.1638 1.5700 -1.9165

C[Si](C)(C[N+](=O)[O-])C1[C@H]2CCCCC[C@H]12

conformer,shape,ΔE (eV)
1,C1-Si2-C4-N5 68°; Si2-C4-N5-O6 99°; C1-Si2-C8-C9 -50°,0.000
2,C1-Si2-C4-N5 -59°; Si2-C4-N5-O6 -88°; C1-Si2-C8-C9 -58°,0.013
3,C1-Si2-C4-N5 -62°; Si2-C4-N5-O6 -91°; C1-Si2-C8-C9 151°,0.026
4,C1-Si2-C4-N5 171°; Si2-C4-N5-O6 -93°; C1-Si2-C8-C9 -63°,0.029
5,C1-Si2-C4-N5 180°; Si2-C4-N5-O6 87°; C1-Si2-C8-C9 14°,0.033

C[Si](C)(C[N+](=O)[O-])[C@@H]1[C@H]2CCCCC[C@H]21

conformer,shape,ΔE (eV)
1,C1-Si2-C4-N5 165°; Si2-C4-N5-O6 -101°; C1-Si2-C8-C9 168°,0.000
2,C1-Si2-C4-N5 61°; Si2-C4-N5-O6 -88°; C1-Si2-C8-C9 35°,0.032
3,C1-Si2-C4-N5 58°; Si2-C4-N5-O6 -91°; C1-Si2-C8-C9 160°,0.039
4,C1-Si2-C4-N5 172°; Si2-C4-N5-O6 -83°; C1-Si2-C8-C9 170°,0.060
5,C1-Si2-C4-N5 -59°; Si2-C4-N5-O6 -88°; C1-Si2-C8-C9 -80°,0.067

CC(C)(C)c1ncccc1CO

conformer,shape,ΔE (eV)
1,C1-C2-C5-N6 -128°; C9-C10-C11-O12 -29°; C10-C11-O12-H27 -63°,0.000
2,C1-C2-C5-N6 -135°; C9-C10-C11-O12 -17°; C10-C11-O12-H27 177°,0.020
3,C1-C2-C5-N6 -136°; C9-C10-C11-O12 -9°; C10-C11-O12-H27 83°,0.048
4,C1-C2-C5-N6 -86°; C9-C10-C11-O12 112°; C10-C11-O12-H27 -178°,0.056
5,C1-C2-C5-N6 -42°; C9-C10-C11-O12 -101°; C10-C11-O12-H27 -47°,0.075

CC/C=C/C(F)(F)F

conformer,shape,ΔE (eV)
1,C1-C2-C3-C4 -1°; C3-C4-C5-F6 121°,0.000
2,C1-C2-C3-C4 -118°; C3-C4-C5-F6 0°,0.007

15
CC/C=C/C(F)(F)F conformer 1, 0.000 eV
C 1.2447 -0.2180 -1.6658
C 1.5095 -0.3639 -0.1773
C 0.3282 -0.1216 0.7083
C -0.8897 0.2105 0.2902
C -2.0264 0.4349 1.2245
F -2.5260 1.6739 1.0957
F -3.0381 -0.4105 0.9720
F -1.6923 0.2765 2.5078
H 0.4725 -0.9109 -1.9983
H 2.1482 -0.4269 -2.2348
H 0.9207 0.7927 -1.9119
H 1.8903 -1.3652 0.0390
H 2.3051 0.3196 0.1302
H 0.4936 -0.2297 1.7733
H -1.1404 0.3387 -0.7529

15
CC/C=C/C(F)(F)F conformer 2, 0.007 eV
C 1.6118 -0.7798 1.4882
C 1.2322 -0.7352 0.0097
C 0.1929 0.3035 -0.2591
C -1.0189 0.0399 -0.7379
C -2.0445 1.0914 -0.9801
F -1.6170 2.3198 -0.6769
F -2.4274 1.1104 -2.2658
F -3.1524 0.8676 -0.2568
H 1.9972 0.1837 1.8199
H 2.3785 -1.5303 1.6697
H 0.7444 -1.0217 2.1003
H 2.1204 -0.5056 -0.5830
H 0.8706 -1.7102 -0.3181
H 0.4504 1.3304 -0.0256
H -1.3381 -0.9640 -0.9845